Conformers (computed, isolated molecules, atoms numbered as in the SMILES, hydrogens last, ±0.1 kcal/mol)

S/C=C\[C@@H]1C[C@H]1C1CC1:

conformer: shape | energy above the lowest (kcal/mol)
1: H10-S1-C2-C3 -4°; C2-C3-C4-C5 144°; C5-C6-C7-C8 -179° | 0.00
2: H10-S1-C2-C3 -2°; C2-C3-C4-C5 148°; C5-C6-C7-C8 17° | 0.28
3: H10-S1-C2-C3 -179°; C2-C3-C4-C5 131°; C5-C6-C7-C8 -55° | 0.55
4: H10-S1-C2-C3 4°; C2-C3-C4-C5 -75°; C5-C6-C7-C8 -56° | 0.62
5: H10-S1-C2-C3 3°; C2-C3-C4-C5 -73°; C5-C6-C7-C8 127° | 0.69

S/C=C/[C@@H]1C[C@@H]1C1CCC1:

1: H11-S1-C2-C3 1°; C2-C3-C4-C5 -24°; C5-C6-C7-C8 -161° | 0.00
2: H11-S1-C2-C3 -1°; C2-C3-C4-C5 -25°; C5-C6-C7-C8 98° | 1.04
3: H11-S1-C2-C3 0°; C2-C3-C4-C5 150°; C5-C6-C7-C8 -161° | 1.38
4: H11-S1-C2-C3 -2°; C2-C3-C4-C5 149°; C5-C6-C7-C8 84° | 2.35
5: H11-S1-C2-C3 0°; C2-C3-C4-C5 148°; C5-C6-C7-C8 -165° | 2.44

S/C=C\[C@@H]1C[C@H]1C1CCC1:

1: H11-S1-C2-C3 -5°; C2-C3-C4-C5 148°; C5-C6-C7-C8 -91° | 0.00
2: H11-S1-C2-C3 177°; C2-C3-C4-C5 152°; C5-C6-C7-C8 163° | 0.58
3: H11-S1-C2-C3 5°; C2-C3-C4-C5 -74°; C5-C6-C7-C8 161° | 0.74
4: H11-S1-C2-C3 -2°; C2-C3-C4-C5 147°; C5-C6-C7-C8 36° | 0.82
5: H11-S1-C2-C3 4°; C2-C3-C4-C5 -71°; C5-C6-C7-C8 35° | 1.12

S/C=C/[C@@H]1C[C@@H]1CCl:

1: H9-S1-C2-C3 -2°; C2-C3-C4-C5 -27°; C5-C6-C7-Cl8 -152° | 0.00
2: H9-S1-C2-C3 154°; C2-C3-C4-C5 -21°; C5-C6-C7-Cl8 -153° | 0.34
3: H9-S1-C2-C3 -142°; C2-C3-C4-C5 -153°; C5-C6-C7-Cl8 84° | 0.90
4: H9-S1-C2-C3 0°; C2-C3-C4-C5 -153°; C5-C6-C7-Cl8 83° | 1.00
5: H9-S1-C2-C3 -3°; C2-C3-C4-C5 125°; C5-C6-C7-Cl8 -164° | 1.42

S/C=C/[C@@H]1C[C@H]1CCl:

1: H9-S1-C2-C3 -2°; C2-C3-C4-C5 104°; C5-C6-C7-Cl8 153° | 0.00
2: H9-S1-C2-C3 149°; C2-C3-C4-C5 -20°; C5-C6-C7-Cl8 149° | 0.01
3: H9-S1-C2-C3 -1°; C2-C3-C4-C5 -24°; C5-C6-C7-Cl8 -81° | 0.12
4: H9-S1-C2-C3 -158°; C2-C3-C4-C5 99°; C5-C6-C7-Cl8 152° | 0.14
5: H9-S1-C2-C3 0°; C2-C3-C4-C5 35°; C5-C6-C7-Cl8 -82° | 1.15

S/C=C\[C@@H]1C[C@H]1CCl:

1: H9-S1-C2-C3 -21°; C2-C3-C4-C5 175°; C5-C6-C7-Cl8 148° | 0.00
2: H9-S1-C2-C3 3°; C2-C3-C4-C5 -72°; C5-C6-C7-Cl8 151° | 1.10
3: H9-S1-C2-C3 -179°; C2-C3-C4-C5 -57°; C5-C6-C7-Cl8 151° | 1.20
4: H9-S1-C2-C3 0°; C2-C3-C4-C5 147°; C5-C6-C7-Cl8 -81° | 1.34
5: H9-S1-C2-C3 5°; C2-C3-C4-C5 147°; C5-C6-C7-Cl8 38° | 1.76